# Computed isomers of C14H14N2O2 (isolated molecules, 298.15 K, from a machine-learned potential, ±1.2 kJ/mol)

isomer	relative enthalpy (kJ/mol)
COc1ccc(C/C(=N\O)c2ccncc2)cc1	0
COc1ccc(C/C(=N/O)c2ccncc2)cc1	8